Bond strengths (calculated, isolated molecules, 298.15 K, some bonds left out, ±2 kJ/mol)

O=C(C[SiH3])OO

| bond | radicals formed | bond dissociation enthalpy (kJ/mol) |
| --- | --- | --- |
| C-Si | [CH2]C(=O)OO + [SiH3] | 351.9 |
| C-O | O=[C]C[SiH3] + [O]O | 343.9 |
| O-O | [O]C(=O)C[SiH3] + [OH] | 191.1 |
| C-H | O=C([CH][SiH3])OO + [H] | 403.3 |
| Si-H | O=C(C[SiH2])OO + [H] | 388.0 |
| O-H | [O]OC(=O)C[SiH3] + [H] | 403.8 |

N#CC(O)(C[SiH3])Cc1ccccc1

| bond | radicals formed | bond dissociation enthalpy (kJ/mol) |
| --- | --- | --- |
| C-C | [C]#N + O[C](C[SiH3])Cc1ccccc1 | 469.4 |
| C-O | N#C[C](C[SiH3])Cc1ccccc1 + [OH] | 352.9 |
| C-C | N#C[C](O)Cc1ccccc1 + [CH2][SiH3] | 321.4 |
| C-Si | [CH2]C(O)(C#N)Cc1ccccc1 + [SiH3] | 368.1 |
| C-C | N#C[C](O)C[SiH3] + [CH2]c1ccccc1 | 276.3 |
| C-C | [CH2]C(O)(C#N)C[SiH3] + [c]1ccccc1 | 444.0 |
| O-H | N#CC([O])(C[SiH3])Cc1ccccc1 + [H] | 456.0 |
| C-H | N#CC(O)([CH][SiH3])Cc1ccccc1 + [H] | 417.3 |
| Si-H | N#CC(O)(C[SiH2])Cc1ccccc1 + [H] | 388.0 |
| C-H | N#CC(O)([CH]c1ccccc1)C[SiH3] + [H] | 388.4 |
| C-H | N#CC(O)(C[SiH3])Cc1[c]cccc1 + [H] | 473.8 |
| C-H | N#CC(O)(C[SiH3])Cc1c[c]ccc1 + [H] | 472.3 |
| C-H | N#CC(O)(C[SiH3])Cc1cc[c]cc1 + [H] | 472.8 |

CC(=O)Nc1cc(C(F)(F)F)on1

| bond | radicals formed | bond dissociation enthalpy (kJ/mol) |
| --- | --- | --- |
| C-C | [CH3] + O=[C]Nc1cc(C(F)(F)F)on1 | 378.6 |
| C-N | C[C]=O + [NH]c1cc(C(F)(F)F)on1 | 367.4 |
| C-N | CC([NH])=O + FC(F)(F)c1c[c]no1 | 488.6 |
| C-C | CC(=O)Nc1c[c]on1 + F[C](F)F | 466.7 |
| C-F | CC(=O)Nc1cc([C](F)F)on1 + [F] | 508.2 |
| C-H | [CH2]C(=O)Nc1cc(C(F)(F)F)on1 + [H] | 410.8 |
| N-H | CC(=O)[N]c1cc(C(F)(F)F)on1 + [H] | 434.5 |
| C-H | CC(=O)Nc1[c]c(C(F)(F)F)on1 + [H] | 514.8 |

CN(C)C(O)Cc1ccc(C(F)(F)F)cc1

| bond | radicals formed | bond dissociation enthalpy (kJ/mol) |
| --- | --- | --- |
| C-N | [CH3] + C[N]C(O)Cc1ccc(C(F)(F)F)cc1 | 332.5 |
| C-N | C[N]C + O[CH]Cc1ccc(C(F)(F)F)cc1 | 336.9 |
| C-O | CN(C)[CH]Cc1ccc(C(F)(F)F)cc1 + [OH] | 388.1 |
| C-C | CN(C)[CH]O + [CH2]c1ccc(C(F)(F)F)cc1 | 306.8 |
| C-C | [CH2]C(O)N(C)C + FC(F)(F)c1cc[c]cc1 | 436.3 |
| C-C | CN(C)C(O)Cc1cc[c]cc1 + F[C](F)F | 465.0 |
| C-F | CN(C)C(O)Cc1ccc([C](F)F)cc1 + [F] | 500.7 |
| C-H | [CH2]N(C)C(O)Cc1ccc(C(F)(F)F)cc1 + [H] | 385.7 |
| C-H | CN(C)[C](O)Cc1ccc(C(F)(F)F)cc1 + [H] | 392.2 |
| O-H | CN(C)C([O])Cc1ccc(C(F)(F)F)cc1 + [H] | 445.5 |
| C-H | CN(C)C(O)[CH]c1ccc(C(F)(F)F)cc1 + [H] | 375.5 |
| C-H | CN(C)C(O)Cc1[c]cc(C(F)(F)F)cc1 + [H] | 472.5 |
| C-H | CN(C)C(O)Cc1c[c]c(C(F)(F)F)cc1 + [H] | 476.4 |